## Conformers, computed (gas phase, atoms numbered as in the SMILES, hydrogens last, from a machine-learned potential, ±0.1 kcal/mol)

### C[Si](C)(CCN)[C@@H]1CCC[C@@H]2[C@@H](CN)[C@@H](NO)[C@H]21

conformer,shape,ΔE (kcal/mol)
1,C1-Si2-C4-C5 -176°; Si2-C4-C5-N6 -175°; C4-C5-N6-H29 -178°; C1-Si2-C7-C8 65°; C11-C12-C13-N14 57°; Si2 on C7 equatorial; C12 on C11 equatorial; C15 on C18 equatorial; hydrogen bond O17-H···N14 1.88 Å,0.00
2,C1-Si2-C4-C5 80°; Si2-C4-C5-N6 -56°; C4-C5-N6-H29 -179°; C1-Si2-C7-C8 -60°; C11-C12-C13-N14 161°; Si2 on C7 equatorial; C12 on C11 equatorial; C15 on C18 equatorial; hydrogen bond O17-H···N14 1.93 Å,0.66
3,C1-Si2-C4-C5 -175°; Si2-C4-C5-N6 176°; C4-C5-N6-H29 61°; C1-Si2-C7-C8 63°; C11-C12-C13-N14 -70°; Si2 on C7 equatorial; C12 on C11 equatorial; C15 on C18 equatorial,3.09
4,C1-Si2-C4-C5 -177°; Si2-C4-C5-N6 -179°; C4-C5-N6-H29 -58°; C1-Si2-C7-C8 65°; C11-C12-C13-N14 -66°; Si2 on C7 equatorial; C12 on C11 equatorial; C15 on C18 equatorial,3.26
5,C1-Si2-C4-C5 166°; Si2-C4-C5-N6 53°; C4-C5-N6-H29 62°; C1-Si2-C7-C8 84°; C11-C12-C13-N14 -70°; Si2 on C7 equatorial; C12 on C11 equatorial; C15 on C18 equatorial,3.47

### C[Si](C)(CCN)[C@@H]1CCC[C@@H]2[C@H](CN)[C@H](NO)[C@@H]21

conformer,shape,ΔE (kcal/mol)
1,C1-Si2-C4-C5 81°; Si2-C4-C5-N6 -56°; C4-C5-N6-H29 -64°; C1-Si2-C7-C8 -61°; C11-C12-C13-N14 64°,0.00
2,C1-Si2-C4-C5 -59°; Si2-C4-C5-N6 177°; C4-C5-N6-H29 178°; C1-Si2-C7-C8 -59°; C11-C12-C13-N14 67°,0.23
3,C1-Si2-C4-C5 60°; Si2-C4-C5-N6 180°; C4-C5-N6-H29 58°; C1-Si2-C7-C8 -60°; C11-C12-C13-N14 63°,0.68
4,C1-Si2-C4-C5 172°; Si2-C4-C5-N6 174°; C4-C5-N6-H29 176°; C1-Si2-C7-C8 -175°; C11-C12-C13-N14 63°,1.18
5,C1-Si2-C4-C5 -63°; Si2-C4-C5-N6 177°; C4-C5-N6-H29 58°; C1-Si2-C7-C8 36°; C11-C12-C13-N14 64°,1.53

### C[Si](C)(CCN)O/N=C\c1nccnn1

conformer,shape,ΔE (kcal/mol)
1,C1-Si2-C4-C5 -62°; Si2-C4-C5-N6 -77°; C4-C5-N6-H26 179°; C1-Si2-O7-N8 -58°; Si2-O7-N8-C9 180°; hydrogen bond N6-H···O7 2.25 Å,0.00
2,C1-Si2-C4-C5 65°; Si2-C4-C5-N6 75°; C4-C5-N6-H26 -67°; C1-Si2-O7-N8 60°; Si2-O7-N8-C9 -178°; hydrogen bond N6-H···O7 2.27 Å,0.42
3,C1-Si2-C4-C5 88°; Si2-C4-C5-N6 -53°; C4-C5-N6-H26 178°; C1-Si2-O7-N8 64°; Si2-O7-N8-C9 -179°,1.39
4,C1-Si2-C4-C5 60°; Si2-C4-C5-N6 -178°; C4-C5-N6-H26 -60°; C1-Si2-O7-N8 -178°; Si2-O7-N8-C9 179°,1.86
5,C1-Si2-C4-C5 60°; Si2-C4-C5-N6 179°; C4-C5-N6-H26 57°; C1-Si2-O7-N8 -177°; Si2-O7-N8-C9 179°,2.14

### C[Si](C)(CCN)c1cc(CCO)c2[nH]c(O)nc2n1

conformer,shape,ΔE (kcal/mol)
1,C1-Si2-C4-C5 45°; Si2-C4-C5-N6 73°; C4-C5-N6-H30 178°; C1-Si2-C7-C8 129°; C8-C9-C10-C11 -114°; hydrogen bond N6-H···N19 2.18 Å; hydrogen bond N14-H···O12 2.10 Å,0.00
2,C1-Si2-C4-C5 -61°; Si2-C4-C5-N6 -176°; C4-C5-N6-H30 59°; C1-Si2-C7-C8 -3°; C8-C9-C10-C11 -116°; hydrogen bond N14-H···O12 2.07 Å,0.54
3,C1-Si2-C4-C5 -179°; Si2-C4-C5-N6 -180°; C4-C5-N6-H30 -60°; C1-Si2-C7-C8 -116°; C8-C9-C10-C11 114°; hydrogen bond N14-H···O12 2.09 Å,0.62
4,C1-Si2-C4-C5 -62°; Si2-C4-C5-N6 -175°; C4-C5-N6-H30 -62°; C1-Si2-C7-C8 -173°; C8-C9-C10-C11 115°; hydrogen bond N14-H···O12 2.09 Å,1.69
5,C1-Si2-C4-C5 68°; Si2-C4-C5-N6 -174°; C4-C5-N6-H30 -58°; C1-Si2-C7-C8 1°; C8-C9-C10-C11 138°; hydrogen bond N14-H···O12 1.94 Å,1.72

### C[Si](C)(CCN)c1cccc(C(=O)COC[C@@H]2CCNCN2)c1

conformer,shape,ΔE (kcal/mol)
1,C1-Si2-C4-C5 -62°; Si2-C4-C5-N6 -175°; C4-C5-N6-H34 -173°; C1-Si2-C7-C8 25°; C10-C11-C12-O13 -152°; C16 on C17 equatorial; hydrogen bond N20-H···N6 2.28 Å,0.00
2,C1-Si2-C4-C5 78°; Si2-C4-C5-N6 -57°; C4-C5-N6-H34 -67°; C1-Si2-C7-C8 121°; C10-C11-C12-O13 -13°; C16 on C17 equatorial,3.57
3,C1-Si2-C4-C5 59°; Si2-C4-C5-N6 -73°; C4-C5-N6-H34 -61°; C1-Si2-C7-C8 76°; C10-C11-C12-O13 13°; C16 on C17 equatorial,4.05
4,C1-Si2-C4-C5 -64°; Si2-C4-C5-N6 -177°; C4-C5-N6-H34 -62°; C1-Si2-C7-C8 64°; C10-C11-C12-O13 5°; C16 on C17 equatorial,4.44
5,C1-Si2-C4-C5 -176°; Si2-C4-C5-N6 -71°; C4-C5-N6-H34 66°; C1-Si2-C7-C8 -161°; C10-C11-C12-O13 6°; C16 on C17 equatorial; hydrogen bond N22-H···O13 2.23 Å,5.18

### C[Si](C)(CCN)c1ccns1

conformer,shape,ΔE (kcal/mol)
1,C1-Si2-C4-C5 157°; Si2-C4-C5-N6 54°; C4-C5-N6-H22 67°; C1-Si2-C7-C8 -1°,0.00
2,C1-Si2-C4-C5 -35°; Si2-C4-C5-N6 -55°; C4-C5-N6-H22 -177°; C1-Si2-C7-C8 46°,0.56
3,C1-Si2-C4-C5 42°; Si2-C4-C5-N6 53°; C4-C5-N6-H22 65°; C1-Si2-C7-C8 6°,0.93
4,C1-Si2-C4-C5 -55°; Si2-C4-C5-N6 178°; C4-C5-N6-H22 179°; C1-Si2-C7-C8 43°,1.62
5,C1-Si2-C4-C5 -180°; Si2-C4-C5-N6 179°; C4-C5-N6-H22 -60°; C1-Si2-C7-C8 35°,1.73